**Computed bond strengths (gas phase, 298.15 K, some bonds left out, ±0.5 kcal/mol)**

[N-]=[N+]=CCC(=O)OCBr

bond	radicals formed	bond dissociation enthalpy (kcal/mol)
C-H	[N-]=[N+]=CCC(=O)O[CH]Br + hydrogen atom, [H]	99.7
C-H	[N-]=[N+]=[C]CC(=O)OCBr + hydrogen atom, [H]	97.0
C-O	[N-]=[N+]=CC[C]=O + [O]CBr	95.7
C-C	[CH]=[N+]=[N-] + [CH2]C(=O)OCBr	80.8
C-C	[CH2]C=[N+]=[N-] + O=[C]OCBr	75.0
C-H	[N-]=[N+]=C[CH]C(=O)OCBr + hydrogen atom, [H]	74.0
C-Br	[CH2]OC(=O)CC=[N+]=[N-] + bromine atom, [Br]	68.2

[N-]=[N+]=CCC(=O)OCC(=O)O

bond	radicals formed	bond dissociation enthalpy (kcal/mol)
O-H	[N-]=[N+]=CCC(=O)OCC([O])=O + hydrogen atom, [H]	111.7
C-O	[N-]=[N+]=CCC(=O)OC[C]=O + hydroxyl radical, [OH]	109.5
C-O	[N-]=[N+]=CC[C]=O + [O]CC(=O)O	100.6
C-H	[N-]=[N+]=[C]CC(=O)OCC(=O)O + hydrogen atom, [H]	96.2
C-H	[N-]=[N+]=CCC(=O)O[CH]C(=O)O + hydrogen atom, [H]	93.4
C-C	[CH2]OC(=O)CC=[N+]=[N-] + O=[C]O	90.3
C-C	[CH]=[N+]=[N-] + [CH2]C(=O)OCC(=O)O	81.4
C-H	[N-]=[N+]=C[CH]C(=O)OCC(=O)O + hydrogen atom, [H]	76.4
C-C	[CH2]C=[N+]=[N-] + O=[C]OCC(=O)O	76.0

[N-]=[N+]=CCC(=O)OCc1ccccc1

bond	radicals formed	bond dissociation enthalpy (kcal/mol)
C-H	[N-]=[N+]=CCC(=O)OCc1cc[c]cc1 + hydrogen atom, [H]	112.8
C-H	[N-]=[N+]=CCC(=O)OCc1[c]cccc1 + hydrogen atom, [H]	112.8
C-H	[N-]=[N+]=CCC(=O)OCc1c[c]ccc1 + hydrogen atom, [H]	112.7
C-C	[CH2]OC(=O)CC=[N+]=[N-] + phenyl radical, [c]1ccccc1	102.2
C-O	[N-]=[N+]=CC[C]=O + [O]Cc1ccccc1	99.6
C-H	[N-]=[N+]=[C]CC(=O)OCc1ccccc1 + hydrogen atom, [H]	96.4
C-H	[N-]=[N+]=CCC(=O)O[CH]c1ccccc1 + hydrogen atom, [H]	86.6
C-C	[CH]=[N+]=[N-] + [CH2]C(=O)OCc1ccccc1	81.3
C-H	[N-]=[N+]=C[CH]C(=O)OCc1ccccc1 + hydrogen atom, [H]	76.1
C-C	[CH2]C=[N+]=[N-] + O=[C]OCc1ccccc1	73.8

[N-]=[N+]=NC(=O)CC(=O)OCC(F)(F)F

bond	radicals formed	bond dissociation enthalpy (kcal/mol)
C-F	[N-]=[N+]=NC(=O)CC(=O)OC[C](F)F + fluorine atom, [F]	126.8
C-H	[N-]=[N+]=NC(=O)CC(=O)O[CH]C(F)(F)F + hydrogen atom, [H]	100.5
C-O	[N-]=[N+]=NC(=O)C[C]=O + [O]CC(F)(F)F	99.7
C-C	[CH2]OC(=O)CC(=O)N=[N+]=[N-] + F[C](F)F	96.6
C-H	[N-]=[N+]=NC(=O)[CH]C(=O)OCC(F)(F)F + hydrogen atom, [H]	96.4
C-O	[N-]=[N+]=NC(=O)CC([O])=O + [CH2]C(F)(F)F	89.2
C-C	[CH2]C(=O)N=[N+]=[N-] + O=[C]OCC(F)(F)F	87.2
C-C	[N-]=[N+]=N[C]=O + [CH2]C(=O)OCC(F)(F)F	83.2
C-N	[N]=[N+]=[N-] + O=[C]CC(=O)OCC(F)(F)F	78.3

[N-]=[N+]=NC(=O)CC(=O)OCC=O

bond	radicals formed	bond dissociation enthalpy (kcal/mol)
C-O	[N-]=[N+]=NC(=O)C[C]=O + [O]CC=O	100.2
C-H	[N-]=[N+]=NC(=O)[CH]C(=O)OCC=O + hydrogen atom, [H]	96.1
C-H	[N-]=[N+]=NC(=O)CC(=O)O[CH]C=O + hydrogen atom, [H]	89.8
C-H	[N-]=[N+]=NC(=O)CC(=O)OC[C]=O + hydrogen atom, [H]	89.8
C-C	[CH2]C(=O)N=[N+]=[N-] + O=[C]OCC=O	87.7
C-C	[N-]=[N+]=N[C]=O + [CH2]C(=O)OCC=O	83.4
C-O	[N-]=[N+]=NC(=O)CC([O])=O + [CH2]C=O	81.8
C-C	[CH2]OC(=O)CC(=O)N=[N+]=[N-] + formyl radical, [CH]=O	81.5
C-N	[N]=[N+]=[N-] + O=[C]CC(=O)OCC=O	78.1

[N-]=[N+]=NCC(=O)OCC=O

bond	radicals formed	bond dissociation enthalpy (kcal/mol)
C-O	[N-]=[N+]=NC[C]=O + [O]CC=O	99.7
C-H	[N-]=[N+]=NCC(=O)OC[C]=O + hydrogen atom, [H]	90.0
C-H	[N-]=[N+]=NCC(=O)O[CH]C=O + hydrogen atom, [H]	89.8
C-H	[N-]=[N+]=N[CH]C(=O)OCC=O + hydrogen atom, [H]	85.2
C-C	[CH2]N=[N+]=[N-] + O=[C]OCC=O	84.6
C-C	[CH2]OC(=O)CN=[N+]=[N-] + formyl radical, [CH]=O	81.5
C-N	[N]=[N+]=[N-] + [CH2]C(=O)OCC=O	66.1

[N-]=[N+]=NCC(=O)OCCl

bond	radicals formed	bond dissociation enthalpy (kcal/mol)
C-H	[N-]=[N+]=NCC(=O)O[CH]Cl + hydrogen atom, [H]	98.1
C-O	[N-]=[N+]=NC[C]=O + [O]CCl	94.8
C-H	[N-]=[N+]=N[CH]C(=O)OCCl + hydrogen atom, [H]	83.6
C-C	[CH2]N=[N+]=[N-] + O=[C]OCCl	82.3
C-Cl	[CH2]OC(=O)CN=[N+]=[N-] + chlorine atom, [Cl]	81.6
C-N	[N]=[N+]=[N-] + [CH2]C(=O)OCCl	64.5

C#CC=NOC(=O)CC1CC1

bond	radicals formed	bond dissociation enthalpy (kcal/mol)
C-H	[C]#CC=NOC(=O)CC1CC1 + hydrogen atom, [H]	133.7
C-C	[C]#C + [CH]=NOC(=O)CC1CC1	129.6
C-H	C#CC=NOC(=O)CC1[CH]C1 + hydrogen atom, [H]	108.9
C-H	C#CC=NOC(=O)C[C]1CC1 + hydrogen atom, [H]	107.1
C-H	C#C[C]=NOC(=O)CC1CC1 + hydrogen atom, [H]	99.9
C-C	C#CC=NOC([CH2])=O + [CH]1CC1	94.7
C-H	C#CC=NOC(=O)[CH]C1CC1 + hydrogen atom, [H]	90.0
C-C	C#CC=NO[C]=O + [CH2]C1CC1	88.9
C-O	C#CC=N[O] + O=[C]CC1CC1	71.8
N-O	C#CC=[N] + [O]C(=O)CC1CC1	52.2